Calculated electron affinities of radicals (gas phase, 298.15 K, from a machine-learned potential, ±1.7 kJ/mol)

radical	anion	electron affinity (kJ/mol)
C=C=CC[NH]	C=C=CC[NH-]	97.1